Proton affinities, computed (isolated molecules, 298.15 K, machine-learned potential, ±2 kJ/mol)

CS(=O)C1CCC1c1ccc([N+](=O)[O-])cc1

ion formed,atom,proton affinity (kJ/mol)
CS(=[OH+])C1CCC1c1ccc([N+](=O)[O-])cc1,O,886.4

CS(=O)C1CCC1c1ccncc1

ion formed,atom,proton affinity (kJ/mol)
CS(=O)C1CCC1c1cc[nH+]cc1,N,965.0
CS(=[OH+])C1CCC1c1ccncc1,O,896.1

CSC1CCC1C1CC1

ion formed,atom,proton affinity (kJ/mol)
C[SH+]C1CCC1C1CC1,S,863.8

CSC1CCC1Cc1ccccc1

ion formed,atom,proton affinity (kJ/mol)
C[SH+]C1CCC1Cc1ccccc1,S,894.3

C[Si](C)(C)C1CCC1CCO

ion formed,atom,proton affinity (kJ/mol)
C[Si](C)(C)C1CCC1CC[OH2+],O,819.8

C[Si](C)(C)C1CCC1S

ion formed,atom,proton affinity (kJ/mol)
C[Si](C)(C)C1CCC1[SH2+],S,820.9